**Conformers of NC(=O)c1ccc(C=O)nn1, computed (gas phase, atoms numbered as in the SMILES, hydrogens last, ±0.4 kJ/mol)**

| conformer | shape | ΔE (kJ/mol) |
| --- | --- | --- |
| 1 | H12-N1-C2-O3 -179°; N1-C2-C4-C5 179°; C6-C7-C8-O9 1° | 0.00 |
| 2 | H12-N1-C2-O3 1°; N1-C2-C4-C5 -179°; C6-C7-C8-O9 179° | 22.08 |